## Tautomers (computed, isolated molecules, 298.15 K, machine-learned potential, ±0.5 kcal/mol)

tautomer A: tautomer B, ΔH (A to B) (kcal/mol), ΔG (A to B) (kcal/mol)
- COC(=O)CC(=O)C=[N+]=[N-]: COC(O)=CC(=O)C=[N+]=[N-], 8.0, 9.2
- COC(=O)CC(=O)C=[N+]=[N-]: COC(=O)C=C(O)C=[N+]=[N-], 1.1, 2.0
- COCC(=O)C=[N+]=[N-]: COC=C(O)C=[N+]=[N-], 12.8, 12.3